# Calculated enthalpies of isomers (isolated molecules, 298.15 K, machine-learned potential, ±0.012 eV)

## C11H18N2O2

| isomer | ΔH relative to the lowest isomer listed (eV) |
| --- | --- |
| N#C[C@H]1CCC[C@H](NC[C@H]2CCCO2)O1 | 0.000 |
| N#C[C@H]1CCC[C@H](NC[C@@H]2CCCO2)O1 | 0.005 |
| N#C[C@H]1CCC[C@@H](NC[C@@H]2CCCO2)O1 | 0.037 |
| N#C[C@H]1CCC[C@@H](NC[C@H]2CCCO2)O1 | 0.103 |

## C18H26N2O3

| isomer | ΔH relative to the lowest isomer listed (eV) |
| --- | --- |
| C[C@H]1C[C@H]2[C@H](CO[C@]3(Nc4ccccn4)CCOC3)CO[C@H]2C1 | 0.000 |
| C[C@H]1C[C@H]2[C@@H](CO[C@@]3(Nc4ccccn4)CCOC3)CO[C@H]2C1 | 0.036 |
| C[C@H]1C[C@H]2[C@H](CO[C@]3(Nc4ccccn4)CCOC3)CO[C@@H]2C1 | 0.481 |
| C[C@H]1C[C@H]2[C@@H](CO[C@@]3(Nc4ccccn4)CCOC3)CO[C@@H]2C1 | 0.498 |

## C12H11NO4

| isomer | ΔH relative to the lowest isomer listed (eV) |
| --- | --- |
| COc1ccc([C@H]2C(=O)NC(=O)[C@@H]2C=O)cc1 | 0.000 |
| COc1ccc([C@H]2C(=O)NC(=O)[C@H]2C=O)cc1 | 0.150 |